Calculated reaction thermochemistry (gas phase, 298.15 K, ±0.8 kcal/mol)

reaction: type; reaction enthalpy (kcal/mol); Gibbs energy of reaction (kcal/mol); log10 K
C#CC(=C=O)Cc1ccc(OC)cc1 + [H][H] -> C=CC(=C=O)Cc1ccc(OC)cc1: hydrogenation of the C#C bond to C=C; -43.2; -34.1; 25.0
C#CC(=C=O)Cc1ccc(OC)cc1 + C -> C#CC + COc1ccc(CC=C=O)cc1: exchange of groups with methane; 4.3; 2.8; -2.1